Isomers (calculated, isolated molecules, 298.15 K, ±1.4 kJ/mol)

C13H28SSi

| isomer | relative enthalpy (kJ/mol) |
| --- | --- |
| C[Si](C)(C)[C@@H]1CCCCC[C@H](CCS)C1 | 0.0 |
| C[Si](C)(C)[C@@H]1CCCCC[C@@H](CCS)C1 | 0.7 |

C6H4N2O

| isomer | relative enthalpy (kJ/mol) |
| --- | --- |
| C#Cc1cnc(O)nc1 | 106.6 |
| C#Cc1ccnc(O)n1 | 110.6 |
| N#Cc1ncccc1O | 0.0 |
| C#Cc1ncc(O)cn1 | 166.7 |